Calculated positions (Å), relaxed molecules. Atoms in no particular order

atom	x (Å)	y (Å)	z (Å)
F1	3.413	-0.413	-0.282
H2	-0.655	-1.826	1.534
H3	1.133	1.146	0.299
N4	-2.823	3.619	-2.881
H5	0.161	2.777	-1.300
C6	-0.714	0.104	0.602
H7	3.446	-2.401	-0.572
C8	-1.808	1.930	-1.195
H9	3.622	-1.841	1.114
C10	-2.370	2.865	-2.128
C11	-2.615	0.937	-0.638
H12	1.353	-2.855	0.526
O13	1.253	-1.030	1.489
C14	-2.061	0.028	0.252
H15	-2.683	-0.750	0.677
C16	0.084	1.099	0.039
C17	1.616	-1.803	0.365
C18	3.098	-1.684	0.172
H19	-3.659	0.878	-0.908
C20	-0.456	2.008	-0.858
H21	1.105	-1.451	-0.536
H22	-0.304	-0.477	2.617
C23	-0.139	-0.861	1.611

Bonds of each atom but hydrogen, with their lengths:
F1: C18 1.386
N4: C10 1.158
C6: C14 1.394, C16 1.394, C23 1.510
C8: C10 1.435, C11 1.396, C20 1.396
C10: N4 1.158, C8 1.435
C11: C8 1.396, C14 1.388, H19 1.080
O13: C17 1.412, C23 1.408
C14: C6 1.394, C11 1.388, H15 1.083
C16: H3 1.082, C6 1.394, C20 1.387
C17: H12 1.096, O13 1.412, C18 1.499, H21 1.094
C18: F1 1.386, H7 1.090, H9 1.089, C17 1.499
C20: H5 1.080, C8 1.396, C16 1.387
C23: H2 1.097, C6 1.510, O13 1.408, H22 1.089

Triple bond: N4#C10
Aromatic bonds: C6:C14, C6:C16, C8:C11, C8:C20, C11:C14, C16:C20

SMILES: N#Cc1ccc(COCCF)cc1

Atoms in the order of the SMILES: N4, C10, C8, C11, C14, C6, C23, O13, C17, C18, F1, C16, C20


atom	x (Å)	y (Å)	z (Å)
H1	-1.654	-0.161	2.205
H2	-1.272	3.167	-1.525
N3	-0.827	2.276	-1.698
H4	-0.541	1.749	0.376
C5	0.896	-0.450	-0.160
H6	-0.760	-2.545	0.427
C7	-0.631	-1.923	1.299
H8	-1.567	1.599	-1.829
C9	1.812	-1.486	-0.686
H10	0.813	-0.437	2.014
C11	-1.265	-0.562	1.281
H12	2.235	-1.259	-1.682
C13	0.007	1.895	-0.557
C14	0.784	0.667	-0.898
C15	0.228	-0.702	1.143
O16	2.112	-2.503	-0.103
H17	-0.581	-2.455	2.235
H18	-1.821	-0.287	0.396
H19	0.720	2.705	-0.391
H20	1.315	0.711	-1.845

Bonds of each atom but hydrogen, with their lengths:
N3: H2 1.011, H8 1.011, C13 1.464
C5: C9 1.480, C14 1.343, C15 1.486
C7: H6 1.079, C11 1.502, C15 1.501, H17 1.078
C9: C5 1.480, H12 1.106, O16 1.210
C11: H1 1.080, C7 1.502, C15 1.506, H18 1.081
C13: N3 1.464, H4 1.092, C14 1.493, H19 1.092
C14: C5 1.343, C13 1.493, H20 1.087
C15: C5 1.486, C7 1.501, H10 1.082, C11 1.506
O16: C9 1.210

Double bonds: C5=C14, C9=O16

SMILES: NC/C=C(/C=O)C1CC1

Atoms in the order of the SMILES: N3, C13, C14, C5, C9, O16, C15, C7, C11


atom	x (Å)	y (Å)	z (Å)
H1	-0.521	-0.774	0.765
H2	1.200	2.355	0.161
P3	0.924	-1.632	2.567
H4	-0.085	0.207	3.775
H5	-0.126	0.021	-1.401
C6	0.834	1.352	0.006
C7	0.555	-0.770	0.976
H8	-0.410	-1.335	4.569
H9	-0.936	3.579	-3.821
O10	0.187	1.957	-2.137
C11	-0.361	-0.833	3.604
H12	-1.344	-0.869	3.133
C13	0.055	-3.198	2.156
H14	-0.915	2.422	-5.175
H15	1.072	-1.280	0.156
C16	-0.411	1.586	-3.294
H17	0.602	3.036	-4.474
H18	0.612	-3.740	1.393
C19	-0.420	2.729	-4.262
O20	-0.860	0.490	-3.493
H21	-0.964	-3.029	1.804
O22	1.020	0.566	1.092
C23	0.271	0.987	-1.146
H24	0.019	-3.825	3.046

Bonds of each atom but hydrogen, with their lengths:
P3: C7 1.847, C11 1.834, C13 1.838
C6: H2 1.079, O22 1.353, C23 1.333
C7: H1 1.097, P3 1.847, H15 1.095, O22 1.419
O10: C16 1.354, C23 1.389
C11: P3 1.834, H4 1.090, H8 1.089, H12 1.091
C13: P3 1.838, H18 1.089, H21 1.091, H24 1.089
C16: O10 1.354, C19 1.498, O20 1.201
C19: H9 1.088, H14 1.083, C16 1.498, H17 1.088
O20: C16 1.201
O22: C6 1.353, C7 1.419
C23: H5 1.075, C6 1.333, O10 1.389

Double bonds: C6=C23, C16=O20

SMILES: CC(=O)O/C=C/OCP(C)C

Atoms in the order of the SMILES: C19, C16, O20, O10, C23, C6, O22, C7, P3, C13, C11


atom	x (Å)	y (Å)	z (Å)
C1	-3.947	-0.137	0.775
N2	-3.110	0.914	0.402
C3	-1.856	0.711	0.259
C4	2.090	-0.087	-1.394
C5	-1.172	-0.566	0.399
C6	1.162	0.258	-0.198
C7	0.144	-0.747	0.196
H8	-1.264	1.583	0.004
H9	2.468	1.136	1.437
O10	-4.634	-0.594	-0.288
O11	-4.110	-0.535	1.898
C12	2.443	0.365	0.670
H13	0.735	1.248	-0.343
H14	1.815	0.303	-2.371
H15	2.230	-1.166	-1.464
H16	4.236	0.117	-0.694
H17	3.335	1.634	-0.873
H18	-1.779	-1.413	0.693
H19	2.675	-0.599	1.124
H20	-5.246	-1.253	0.059
C21	3.253	0.576	-0.626
H22	0.533	-1.752	0.334

Bonds of each atom but hydrogen, with their lengths:
C1: N2 1.394, O10 1.346, O11 1.203
N2: C1 1.394, C3 1.278
C3: N2 1.278, C5 1.455, H8 1.084
C4: C6 1.553, H14 1.087, H15 1.090, C21 1.543
C5: C3 1.455, C7 1.344, H18 1.083
C6: C4 1.553, C7 1.484, C12 1.551, H13 1.088
C7: C5 1.344, C6 1.484, H22 1.086
O10: C1 1.346, H20 0.964
O11: C1 1.203
C12: C6 1.551, H9 1.088, H19 1.091, C21 1.543
C21: C4 1.543, C12 1.543, H16 1.087, H17 1.090

Double bonds: C1=O11, N2=C3, C5=C7

SMILES: O=C(O)/N=C\C=C/C1CCC1

Atoms in the order of the SMILES: O11, C1, O10, N2, C3, C5, C7, C6, C4, C21, C12


atom	x (Å)	y (Å)	z (Å)
H1	3.929	-0.693	-1.015
H2	-1.612	-1.852	0.178
C3	-2.121	-1.131	-0.463
N4	2.430	0.636	-0.607
H5	-1.235	-0.231	2.087
H6	3.126	1.362	-0.567
S7	0.907	2.705	-0.031
N8	0.169	0.173	-0.384
C9	1.132	1.099	-0.353
H10	-1.120	1.543	1.968
P11	-1.522	0.582	-0.211
C12	-1.647	0.660	1.614
H13	-2.701	0.757	1.880
H14	0.475	-0.779	-0.563
C15	2.844	-0.639	-0.866
H16	-1.999	-1.418	-1.506
H17	-3.187	-1.153	-0.233
O18	2.129	-1.619	-0.929

Bonds of each atom but hydrogen, with their lengths:
C3: H2 1.091, P11 1.832, H16 1.089, H17 1.091
N4: H6 1.007, C9 1.401, C15 1.365
S7: C9 1.653
N8: C9 1.336, P11 1.748, H14 1.016
C9: N4 1.401, S7 1.653, N8 1.336
P11: C3 1.832, N8 1.748, C12 1.831
C12: H5 1.090, H10 1.088, P11 1.831, H13 1.091
C15: H1 1.097, N4 1.365, O18 1.215
O18: C15 1.215

Double bonds: S7=C9, C15=O18

SMILES: CP(C)NC(=S)NC=O

Atoms in the order of the SMILES: C12, P11, C3, N8, C9, S7, N4, C15, O18


atom	x (Å)	y (Å)	z (Å)
C1	-0.929	-0.756	-0.597
H2	-0.315	0.478	-2.301
H3	1.859	-1.831	2.671
H4	2.392	1.288	0.467
H5	-1.695	-0.731	0.179
O6	0.703	0.372	1.254
H7	1.693	2.004	1.945
C8	-1.499	1.756	-0.947
H9	1.398	-3.500	2.268
H10	-2.592	1.334	-2.839
C11	-2.417	0.966	-1.840
H12	-3.262	0.476	-1.379
H13	-1.046	-1.688	-1.152
H14	-1.059	2.656	-1.350
H15	0.893	2.239	0.374
H16	-1.732	1.792	0.106
H17	2.518	-2.609	1.209
O18	1.828	-0.806	-0.710
O19	0.511	-2.085	1.115
C20	1.474	1.551	0.984
C21	-1.052	0.436	-1.512
C22	1.652	-2.528	1.861
P23	0.676	-0.814	0.193

Bonds of each atom but hydrogen, with their lengths:
C1: H5 1.091, H13 1.091, C21 1.508, P23 1.790
O6: C20 1.434, P23 1.592
C8: C11 1.505, H14 1.080, H16 1.079, C21 1.504
C11: C8 1.505, H10 1.079, H12 1.080, C21 1.501
O18: P23 1.464
O19: C22 1.433, P23 1.579
C20: H4 1.086, O6 1.434, H7 1.085, H15 1.088
C21: C1 1.508, H2 1.080, C8 1.504, C11 1.501
C22: H3 1.088, H9 1.084, H17 1.087, O19 1.433
P23: C1 1.790, O6 1.592, O18 1.464, O19 1.579

Double bond: O18=P23

SMILES: COP(=O)(CC1CC1)OC

Atoms in the order of the SMILES: C20, O6, P23, O18, C1, C21, C8, C11, O19, C22


atom	x (Å)	y (Å)	z (Å)
H1	0.567	-2.036	0.120
F2	-5.424	-0.809	-2.655
H3	-0.773	1.419	-2.386
H4	4.775	1.538	3.448
O5	5.115	-0.425	3.234
C6	-1.017	0.130	-0.690
F7	-5.571	1.295	-2.242
C8	-2.824	0.867	-2.116
C9	-3.725	0.149	-1.341
H10	0.981	0.789	-1.027
H11	2.919	1.019	0.559
H12	-3.173	1.438	-2.965
C13	2.376	0.789	1.470
S14	0.631	0.772	1.344
H15	4.826	-1.154	2.679
F16	-5.968	-0.141	-0.684
C17	4.511	0.760	2.734
H18	2.621	-0.767	-1.776
H19	-1.594	-1.139	0.944
H20	4.931	1.038	1.762
H21	2.486	0.371	3.529
C22	1.050	-1.258	-0.460
H23	-3.991	-1.129	0.361
C24	-1.934	-0.586	0.081
C25	2.125	-1.534	-1.195
C26	0.454	0.110	-0.357
C27	-3.284	-0.579	-0.242
C28	-1.475	0.857	-1.787
H29	2.533	-2.533	-1.239
C30	-5.175	0.125	-1.727
C31	3.027	0.624	2.624

Bonds of each atom but hydrogen, with their lengths:
F2: C30 1.340
O5: H15 0.961, C17 1.421
C6: C24 1.396, C26 1.508, C28 1.393
F7: C30 1.338
C8: C9 1.389, H12 1.081, C28 1.389
C9: C8 1.389, C27 1.390, C30 1.501
C13: H11 1.085, S14 1.750, C31 1.335
S14: C13 1.750, C26 1.834
F16: C30 1.337
C17: H4 1.088, O5 1.421, H20 1.095, C31 1.494
C22: H1 1.084, C25 1.331, C26 1.496
C24: C6 1.396, H19 1.080, C27 1.388
C25: H18 1.083, C22 1.331, H29 1.080
C26: C6 1.508, H10 1.090, S14 1.834, C22 1.496
C27: C9 1.390, H23 1.080, C24 1.388
C28: H3 1.080, C6 1.393, C8 1.389
C30: F2 1.340, F7 1.338, C9 1.501, F16 1.337
C31: C13 1.335, C17 1.494, H21 1.084

Double bonds: C13=C31, C22=C25
Aromatic bonds: C6:C24, C6:C28, C8:C9, C8:C28, C9:C27, C24:C27

SMILES: C=C[C@H](S/C=C/CO)c1ccc(C(F)(F)F)cc1

Atoms in the order of the SMILES: C25, C22, C26, S14, C13, C31, C17, O5, C6, C28, C8, C9, C30, F7, F16, F2, C27, C24


atom	x (Å)	y (Å)	z (Å)
H1	0.242	2.027	-0.656
H2	-0.267	1.422	1.578
H3	0.635	-1.224	-2.417
H4	0.407	-0.706	2.658
Cl5	1.002	-0.346	-4.602
C6	-0.717	0.488	1.219
H7	3.080	-1.698	0.333
H8	2.100	0.501	0.711
N9	0.008	1.116	-1.016
C10	0.647	-0.268	-2.908
H11	-0.425	-0.824	-0.450
C12	0.073	0.054	-0.023
C13	1.497	-0.305	0.301
C14	-0.619	-0.551	2.329
C15	0.408	0.911	-2.324
H16	-1.213	-0.241	3.187
C17	-2.179	0.749	0.873
C18	2.044	-1.500	0.096
H19	1.465	-2.318	-0.316
H20	-2.718	1.115	1.746
H21	0.472	1.813	-2.917
H22	-2.281	1.476	0.070
H23	-1.007	-1.512	1.983
H24	-2.656	-0.177	0.549

Bonds of each atom but hydrogen, with their lengths:
Cl5: C10 1.733
C6: H2 1.097, C12 1.535, C14 1.524, C17 1.525
N9: H1 1.007, C12 1.455, C15 1.383
C10: H3 1.075, Cl5 1.733, C15 1.337
C12: C6 1.535, N9 1.455, H11 1.096, C13 1.504
C13: H8 1.087, C12 1.504, C18 1.330
C14: H4 1.089, C6 1.524, H16 1.089, H23 1.093
C15: N9 1.383, C10 1.337, H21 1.081
C17: C6 1.525, H20 1.089, H22 1.088, H24 1.091
C18: H7 1.081, C13 1.330, H19 1.084

Double bonds: C10=C15, C13=C18

SMILES: C=C[C@H](N/C=C/Cl)C(C)C

Atoms in the order of the SMILES: C18, C13, C12, N9, C15, C10, Cl5, C6, C14, C17